Tautomers, computed (gas phase, 298.15 K, machine-learned potential, ±0.02 eV)

| tautomer A | tautomer B | ΔH (A to B) (eV) | ΔG (A to B) (eV) |
| --- | --- | --- | --- |
| CON1CCOC(C(=O)O)C1 | CON1CCOC(=C(O)O)C1 | 1.032 | 0.992 |
| CON1CCOC(C(C)=O)C1 | C=C(O)C1CN(OC)CCO1 | 0.465 | 0.484 |
| CON1CCOC(C(C)=O)C1 | CON1CCOC(=C(C)O)C1 | 0.364 | 0.370 |
| CON1CCOC(C=O)C1 | CON1CCOC(=CO)C1 | 0.225 | 0.246 |
| CON1CCOC([N+](=O)[O-])C1 | CON1CCOC(=[N+]([O-])O)C1 | 0.653 | 0.616 |